**Conformers (computed, gas phase, atoms numbered as in the SMILES, hydrogens last, machine-learned potential, ±0.1 kcal/mol)**

CC(=O)C/C=C\c1cccc(C)c1

conformer: shape | ΔE (kcal/mol)
1: C1-C2-C4-C5 71°; C2-C4-C5-C6 103°; C5-C6-C7-C8 143° | 0.00
2: C1-C2-C4-C5 57°; C2-C4-C5-C6 100°; C5-C6-C7-C8 146° | 0.05
3: C1-C2-C4-C5 73°; C2-C4-C5-C6 103°; C5-C6-C7-C8 -37° | 0.30
4: C1-C2-C4-C5 85°; C2-C4-C5-C6 -109°; C5-C6-C7-C8 130° | 0.79
5: C1-C2-C4-C5 -82°; C2-C4-C5-C6 121°; C5-C6-C7-C8 46° | 0.82

CS(=O)(=O)c1ncc(CO)cn1

1: C1-S2-C5-N6 178°; C7-C8-C9-O10 178°; C8-C9-O10-H19 179° | 0.00
2: C1-S2-C5-N6 -1°; C7-C8-C9-O10 -45°; C8-C9-O10-H19 -66° | 0.03
3: C1-S2-C5-N6 177°; C7-C8-C9-O10 -26°; C8-C9-O10-H19 174° | 0.45

Cc1ccc(CC(=O)/C=C/[Si](C)(C)C)cc1

1: C4-C5-C6-C7 -50°; C5-C6-C7-O8 103°; C6-C7-C9-C10 0°; C9-C10-Si11-C12 -121° | 0.00
2: C4-C5-C6-C7 125°; C5-C6-C7-O8 103°; C6-C7-C9-C10 -3°; C9-C10-Si11-C12 -2° | 0.01
3: C4-C5-C6-C7 124°; C5-C6-C7-O8 102°; C6-C7-C9-C10 -3°; C9-C10-Si11-C12 -3° | 0.03
4: C4-C5-C6-C7 -60°; C5-C6-C7-O8 115°; C6-C7-C9-C10 -176°; C9-C10-Si11-C12 0° | 0.21
5: C4-C5-C6-C7 120°; C5-C6-C7-O8 120°; C6-C7-C9-C10 -175°; C9-C10-Si11-C12 4° | 0.30

O=NOCCC(F)(F)F

1: O1-N2-O3-C4 178°; N2-O3-C4-C5 -95°; O3-C4-C5-C6 -176°; C4-C5-C6-F7 -59° | 0.00
2: O1-N2-O3-C4 180°; N2-O3-C4-C5 178°; O3-C4-C5-C6 179°; C4-C5-C6-F7 -60° | 0.63
3: O1-N2-O3-C4 -178°; N2-O3-C4-C5 93°; O3-C4-C5-C6 69°; C4-C5-C6-F7 55° | 0.82
4: O1-N2-O3-C4 179°; N2-O3-C4-C5 178°; O3-C4-C5-C6 -74°; C4-C5-C6-F7 -55° | 1.45